Enthalpies of isomers, calculated (isolated molecules, 298.15 K, from a machine-learned potential, ±1.2 kJ/mol)

**C15H22ClN5O2**

| isomer | relative enthalpy (kJ/mol) |
| --- | --- |
| CN[C@]1(NC(=O)Nc2cccc(CN)c2)CCC[C@]1(Cl)C(N)=O | 4 |
| CN[C@]1(NC(=O)Nc2cccc(CN)c2)CCC[C@@]1(Cl)C(N)=O | 0 |

**C11H10BrFO**

| isomer | relative enthalpy (kJ/mol) |
| --- | --- |
| O=C1[C@@H](Br)CC[C@H]1c1ccc(F)cc1 | 0 |
| O=C1[C@H](Br)CC[C@H]1c1ccc(F)cc1 | 5 |